Computed bond lengths and angles of CC(=O)C/C=N\CC(C)=O (isolated molecules, atoms numbered as in the SMILES, hydrogens last)

bond: length (Å)
- C1-C2: 1.502
- C2=O3: 1.210
- C2-C4: 1.526
- C4-C5: 1.502
- C5=N6: 1.273
- N6-C7: 1.464
- C7-C8: 1.524
- C8-C9: 1.500
- C8=O10: 1.214

angle: value (degrees)
- C1-C2-O3: 122.9
- C1-C2-C4: 115.7
- O3-C2-C4: 121.4
- C2-C4-C5: 111.7
- C4-C5-N6: 127.7
- C5-N6-C7: 117.7
- N6-C7-C8: 111.5
- C7-C8-C9: 116.8
- C7-C8-O10: 120.4
- C9-C8-O10: 122.7